**Calculated conformers of N#C[C@@](O)(CC(F)F)C(F)(F)F (gas phase, atoms numbered as in the SMILES, hydrogens last, ±0.004 eV)**

conformer,shape,energy above the lowest (eV)
1,C2-C3-O4-H13 78°; C2-C3-C5-C6 -53°; C3-C5-C6-F7 -58°; C2-C3-C9-F10 62°,0.000
2,C2-C3-O4-H13 -56°; C2-C3-C5-C6 -57°; C3-C5-C6-F7 -76°; C2-C3-C9-F10 -176°,0.049
3,C2-C3-O4-H13 162°; C2-C3-C5-C6 176°; C3-C5-C6-F7 172°; C2-C3-C9-F10 -69°,0.060
4,C2-C3-O4-H13 -52°; C2-C3-C5-C6 67°; C3-C5-C6-F7 -61°; C2-C3-C9-F10 -53°,0.075